# Tautomers (computed, isolated molecules, 298.15 K, machine-learned potential, ±2 kJ/mol)

| tautomer A | tautomer B | ΔH (A to B) (kJ/mol) | ΔG (A to B) (kJ/mol) |
| --- | --- | --- | --- |
| C=CCCC(C=C)CC(=C)O | C=CCCC(C=C)CC(C)=O | -48.7 | -51.3 |
| C=CCCC(C=C)C=C(C)O | C=CCCC(C=C)CC(C)=O | -38.1 | -43.8 |